## Proton affinities, computed (gas phase, 298.15 K, ±2 kJ/mol)

### N#CC1CC(Cc2ccccc2)CCC1=O

ion formed: atom | proton affinity (kJ/mol)
- [NH+]#CC1CC(Cc2ccccc2)CCC1=O: N | 816
- N#CC1CC(Cc2ccccc2)CCC1=[OH+]: O | 806

### N#CC1CC(O)CCC1=O

- N#CC1CC(O)CCC1=[OH+]: O | 812
- [NH+]#CC1CC(O)CCC1=O: N | 811
- N#CC1CC([OH2+])CCC1=O: O | 778

### N#CC1CC([N+](=O)[O-])CCC1=O

- [NH+]#CC1CC([N+](=O)[O-])CCC1=O: N | 792

### N#CC1CCC(=O)C(C#N)C1

- N#CC1CCC(=O)C(C#[NH+])C1: N | 790
- N#CC1CC(C#[NH+])CCC1=O: N | 780
- N#CC1CCC(=[OH+])C(C#N)C1: O | 759